## Computed heats of reaction (gas phase, 298.15 K, ±0.5 to 1 kcal/mol)

reaction: type | heat of reaction (kcal/mol)
O=Cc1cccnc1-c1ccccc1 + methanol, CO ⇌ COC(O)c1cccnc1-c1ccccc1: addition of methanol to the carbonyl group | -8.9
O=Cc1cccnc1-c1ccccc1 + chlorine, ClCl ⇌ O=Cc1cccnc1-c1ccc(Cl)cc1 + hydrogen chloride, Cl: chlorination of the aromatic ring | -29.2
O=Cc1cccnc1-c1ccccc1 + hydroxylamine, NO ⇌ ON=Cc1cccnc1-c1ccccc1 + water, O: oxime formation | -13.3
O=Cc1cccnc1-c1ccccc1 + chlorine, ClCl ⇌ O=Cc1cccnc1-c1ccccc1Cl + hydrogen chloride, Cl: chlorination of the aromatic ring | -28.3
ON=Cc1ccncn1 + chlorine, ClCl ⇌ ON=Cc1ncncc1Cl + hydrogen chloride, Cl: chlorination of the aromatic ring | -24.2
ON=Cc1ccncn1 + nitric acid, O[N+](=O)[O-] ⇌ O=[N+]([O-])c1nccc(C=NO)n1 + water, O: nitration of the aromatic ring with nitric acid | -24.1
ON=Cc1ccncn1 + chlorine, ClCl ⇌ ON=Cc1cc(Cl)ncn1 + hydrogen chloride, Cl: chlorination of the aromatic ring | -30.4
ON=Cc1ccncn1 + hydrogen, [H][H] ⇌ ONCc1ccncn1: hydrogenation of the C=N bond | -13.6
O=CC(=O)CO + hydrogen cyanide, C#N ⇌ N#CC(O)(C=O)CO: addition of hydrogen cyanide to the carbonyl group | -14.3
O=CC(=O)CO + water, O ⇌ O=C(CO)C(O)O: hydration of the carbonyl group | -10.5
O=CC(=O)CO + methylamine, CN ⇌ CN=C(C=O)CO + water, O: imine formation with methylamine | -4.2
O=CC(=O)CO + chlorine, ClCl ⇌ O=CC(=O)C(O)Cl + hydrogen chloride, Cl: chlorination of a saturated carbon | -30.0
CSc1ccc2ccc(S(C)(=O)=O)nc2c1 + chlorine, ClCl ⇌ CSc1ccc2ccc(S(=O)(=O)CCl)nc2c1 + hydrogen chloride, Cl: chlorination of a saturated carbon | -23.3
CSc1ccc2ccc(S(C)(=O)=O)nc2c1 + chlorine, ClCl ⇌ CSc1cc2nc(S(C)(=O)=O)ccc2cc1Cl + hydrogen chloride, Cl: chlorination of the aromatic ring | -25.4
CSc1ccc2ccc(S(C)(=O)=O)nc2c1 + chlorine, ClCl ⇌ CSc1cc(Cl)c2ccc(S(C)(=O)=O)nc2c1 + hydrogen chloride, Cl: chlorination of the aromatic ring | -28.4
CSc1ccc2ccc(S(C)(=O)=O)nc2c1 + nitric acid, O[N+](=O)[O-] ⇌ CSc1cc([N+](=O)[O-])c2ccc(S(C)(=O)=O)nc2c1 + water, O: nitration of the aromatic ring with nitric acid | -23.9